# Geometry (calculated, isolated molecules, Å, at the energy minimum)

14
C5H8O
H -0.103 -0.763 -2.147
H -0.198 -1.863 -0.779
C -0.066 -0.819 -1.061
C -0.464 0.523 0.841
H 1.551 0.674 1.570
H -1.474 0.871 -1.002
C -1.160 0.024 -0.386
C 0.859 0.343 0.809
H 1.744 0.418 -1.153
H 1.986 -1.119 -0.344
H -2.055 -0.548 -0.142
H -0.660 1.446 2.489
O -1.232 1.122 1.789
C 1.272 -0.308 -0.484

Structure: OC1=CCCC1

19
C7H10O2
H 0.935 -0.102 2.067
C 1.354 0.951 0.184
H -2.676 -1.139 0.530
C 1.657 0.510 1.542
O 1.225 1.863 1.292
C 0.081 0.560 -0.516
H 2.191 1.191 -0.463
O -1.426 1.153 1.385
H -0.186 1.377 -1.196
H 0.551 -0.638 -2.302
C -1.770 -0.806 0.048
C 0.213 -0.771 -1.276
H 2.686 0.428 1.864
H -1.087 -2.525 -1.101
H 0.947 -1.392 -0.760
C -1.091 0.290 0.397
C -1.171 -1.441 -1.176
H -1.776 -1.230 -2.062
H -0.658 1.721 1.542

Structure: OC1=CCC[C@@H]1[C@@H]1CO1

19
C7H10O2
H 1.942 -0.064 -0.169
C -0.802 -2.434 -0.981
H -0.109 3.163 0.492
H -0.765 -0.712 1.009
C 1.277 0.030 0.691
C 1.300 1.491 1.186
C -0.254 -1.081 -1.009
O -1.596 -1.345 -1.468
C -0.165 -0.233 0.227
H 0.425 -0.817 -1.813
H -1.127 -2.845 -0.034
H -2.197 0.517 -0.940
H -0.514 -3.148 -1.741
H 2.239 1.983 0.934
H 1.199 1.541 2.274
H 1.609 -0.681 1.444
C -0.687 1.164 -0.002
C 0.109 2.107 0.505
O -1.883 1.364 -0.605

Structure: OC1=CCC[C@@H]1[C@H]1CO1

24
C11H11ClO
H 1.996 0.249 1.854
C -0.362 -2.052 0.102
C 1.184 2.301 1.700
C -0.188 2.648 1.189
Cl -0.494 -3.616 -3.564
C -0.030 0.285 1.003
H -0.365 -0.214 1.919
H -0.615 -4.013 -0.758
C -0.460 -2.961 -0.946
C -0.069 -0.256 -1.459
H 0.078 0.798 -1.661
H -2.286 0.642 -0.014
C -0.159 -0.694 -0.135
H 1.216 2.343 2.793
C -0.363 -2.498 -2.250
O -2.135 1.493 0.407
C -0.170 -1.148 -2.518
H 1.878 0.889 0.218
C 1.388 0.861 1.192
H -0.613 3.639 1.194
C -0.842 1.545 0.820
H -0.104 -0.807 -3.541
H -0.442 -2.407 1.122
H 1.960 2.972 1.334

Structure: OC1=CCC[C@@H]1c1ccc(Cl)cc1

17
C6H8F2O
C 0.624 -0.739 0.356
F 0.162 1.215 2.539
H -0.118 -2.027 -1.196
C -0.105 0.035 -1.851
C 0.532 -1.156 -1.112
C -0.796 0.783 -0.748
H 0.643 0.674 -2.324
H 1.516 -1.424 -1.488
H 0.438 -1.570 1.038
F -1.588 -0.080 2.440
H -0.796 -0.282 -2.632
H -1.547 1.750 1.658
H -1.484 1.601 -0.920
C -0.906 0.875 1.750
H 1.929 0.211 1.450
C -0.429 0.341 0.455
O 1.928 -0.208 0.586

Structure: O[C@@H]1CCC=C1C(F)F

17
C6H9ClO
H 0.066 1.942 -1.073
C -0.448 -0.009 -1.861
H 1.743 -0.241 0.123
C -1.068 -0.662 -0.655
C -0.683 -0.861 1.829
H -1.548 -1.516 1.860
H -1.181 0.481 -2.501
C 0.551 0.979 -1.234
Cl 0.698 -1.776 2.541
O 1.084 1.465 1.073
H 1.442 1.141 -1.836
H -0.835 -0.013 2.490
C -0.364 -0.419 0.453
C 0.863 0.409 0.148
H 0.062 -0.756 -2.475
H -1.959 -1.274 -0.698
H 1.575 1.109 1.817

Structure: O[C@@H]1CCC=C1CCl